Geometry (computed, gas phase, Å, at the energy minimum)

25
C7H14O3S
H 1.409 0.998 1.187
H -2.621 2.437 2.632
H -1.474 3.790 2.504
C -1.927 2.953 1.963
C 0.776 0.511 1.927
O 0.288 -0.657 -0.029
H 1.888 -0.581 -3.909
H 1.401 0.103 2.720
H 0.376 2.303 3.048
H -1.439 -1.544 -0.720
H -0.080 -2.646 -0.446
H -0.031 -0.417 -2.524
O 1.423 -1.875 -2.360
C -0.360 -1.662 -0.818
O -0.942 2.071 1.477
C 1.915 -1.646 -3.660
C -0.183 1.517 2.527
S -0.943 -1.656 2.076
H 2.943 -1.994 -3.683
C 0.036 -0.625 1.271
H 1.332 -2.196 -4.405
H -0.561 -2.071 -2.893
H -0.839 1.018 3.249
C 0.082 -1.469 -2.239
H -2.472 3.336 1.105

Structure: COCCOC(=S)CCOC

28
C7H14FN3O2S
C -0.619 -0.242 0.542
H 0.675 3.116 -1.457
H -0.446 -0.319 -1.619
N -3.038 -0.418 -1.380
H -0.020 3.055 0.161
H 2.166 1.800 -0.002
H -1.486 -1.997 1.468
C 0.716 0.464 0.773
N 2.658 -1.015 0.136
O 3.753 -0.475 0.108
H -2.566 0.281 -1.950
C -0.786 -1.203 1.712
H 1.460 0.749 -1.212
H 2.429 -0.093 1.964
H -1.391 0.529 0.594
C 0.239 2.457 -0.710
C -0.755 -0.973 -0.792
N -2.128 -1.429 -0.963
H -0.681 2.046 -1.125
H -1.110 -0.688 2.612
H -0.106 -1.847 -0.804
C 1.748 -0.576 1.272
H -3.398 0.047 -0.559
C 1.227 1.360 -0.339
S 0.854 -1.938 2.016
O 2.247 -1.818 -0.681
H -2.159 -2.150 -1.668
F 0.517 1.277 1.901

Structure: CC[C@@]1(F)[C@@H](CNN)CS[C@H]1[N+](=O)[O-]

28
C7H14FN3O2S
F -0.947 0.078 -1.823
N -1.785 -2.305 -1.626
H 0.606 1.829 -1.357
H 2.655 2.465 1.573
C -0.682 -1.948 -0.640
C -0.605 -0.399 -0.550
C 1.633 -0.936 -1.311
H 1.148 -0.338 0.678
H -2.594 -0.141 0.122
C 1.186 1.427 -0.526
N 1.807 1.920 1.694
H -1.028 -2.380 0.293
H 1.392 2.184 2.576
H 2.249 1.521 -0.788
O -1.502 -2.564 -2.774
C -1.603 0.201 0.421
H -1.562 1.280 0.285
H -1.370 -1.209 2.070
C 0.868 -0.051 -0.336
S 0.928 -2.589 -1.089
H -0.372 0.243 2.205
H -2.105 0.322 2.505
O -2.914 -2.275 -1.153
C -1.340 -0.136 1.881
H 0.881 3.188 0.422
H 1.506 -0.603 -2.340
H 2.693 -0.987 -1.072
N 0.860 2.204 0.662

Structure: CC[C@@]1(F)[C@H](CNN)CS[C@@H]1[N+](=O)[O-]

28
C7H14FN3O2S
O -0.498 2.924 0.089
H 2.663 0.846 0.934
S 0.846 1.335 2.434
H -3.846 -0.226 -0.649
C 1.222 -1.037 -0.847
H -1.644 0.900 -1.086
N 3.043 -1.919 -2.149
H -1.529 0.925 2.336
H 1.145 -1.952 -0.258
H 0.840 1.068 -0.596
H -3.377 0.744 0.737
H 2.712 -0.019 -1.781
C -0.600 0.049 0.566
N 2.607 -0.887 -1.270
H -1.517 -0.847 -1.111
F -0.667 -1.134 1.312
C 0.816 0.157 0.005
O -2.207 2.961 1.423
C -3.107 -0.127 0.142
H 0.545 -1.137 -1.707
H 2.270 -2.255 -2.718
H 1.990 -0.627 1.647
H -3.168 -1.010 0.775
H 3.355 -2.692 -1.578
N -1.181 2.461 0.987
C -0.743 1.157 1.626
C 1.745 0.335 1.203
C -1.714 0.007 -0.464

Structure: CC[C@@]1(F)[C@H](CNN)CS[C@H]1[N+](=O)[O-]

17
C3H6F3NO2S2
S -1.108 0.975 0.450
C -0.323 -0.710 -1.511
O -2.276 0.155 0.450
H 0.518 1.189 -1.082
C 0.861 -1.595 -1.193
H -0.744 0.778 2.736
C -0.145 0.498 1.872
H -0.020 -0.581 1.849
F 2.014 -1.001 -1.519
S 1.486 1.250 1.903
F 0.783 -2.738 -1.874
H -0.355 -0.590 -2.593
H 1.043 2.509 1.999
F 0.928 -1.900 0.109
O -1.176 2.399 0.469
N -0.254 0.577 -0.872
H -1.232 -1.213 -1.191

Structure: O=S(=O)(CS)NCC(F)(F)F

26
C11H11N3O
N -0.699 0.734 -2.678
C 2.716 0.005 2.567
C 1.461 -0.600 2.633
H 4.031 1.182 1.344
C 3.063 0.700 1.406
C 2.181 0.785 0.342
O -3.117 0.393 -3.953
C -1.766 0.172 -2.071
H -0.673 1.073 -3.624
H 1.172 -1.139 3.526
H -3.906 -1.606 -1.717
H 3.443 -0.811 4.277
C -1.356 -0.145 -0.790
H -1.949 -0.601 -0.018
C -4.182 -0.610 -2.062
H -0.382 -0.998 1.638
H 4.552 0.087 3.427
N 0.375 0.807 -1.892
C 0.924 0.180 0.402
H 2.462 1.325 -0.551
H -5.041 -0.670 -2.722
C -0.008 0.271 -0.725
C -3.033 0.017 -2.799
H -4.429 -0.014 -1.183
N 3.581 -0.026 3.663
C 0.582 -0.512 1.563

Structure: CC(=O)c1cc(-c2ccc(N)cc2)n[nH]1